## Proton affinities (computed, gas phase, 298.15 K, ±0.5 kcal/mol)

### C=C(C)P(C)C

ion formed	atom	proton affinity (kcal/mol)
C=C(C)[PH+](C)C	P	229.3

### NC(=O)c1cncc(C(F)(F)F)c1

ion formed	atom	proton affinity (kcal/mol)
NC(=O)c1c[nH+]cc(C(F)(F)F)c1	N	211.9
NC(=[OH+])c1cncc(C(F)(F)F)c1	O	200.9

### C#CCS(=O)(=O)NCSC

ion formed	atom	proton affinity (kcal/mol)
C#CCS(=O)(=O)NC[SH+]C	S	198.0
C#CCS(=O)(=[OH+])NCSC	O	192.6

### COc1ccc(COC(=O)O)cc1

ion formed	atom	proton affinity (kcal/mol)
COc1ccc(COC(O)=[OH+])cc1	O	199.9
C[OH+]c1ccc(COC(=O)O)cc1	O	186.6